Computed positions (Å), relaxed molecules. Atoms in no particular order

atom	x (Å)	y (Å)	z (Å)
C1	-0.068	0.362	-2.929
N2	-0.840	-1.308	1.515
H3	0.755	0.325	-3.632
C4	-0.505	-0.398	-0.778
H5	-0.951	-0.121	-3.338
H6	0.748	-1.842	0.174
H7	-0.303	1.389	-2.661
C8	0.804	-0.021	1.449
O9	0.388	-0.339	-1.764
C10	0.119	-1.002	0.460
O11	-0.715	-0.020	3.492
O12	0.542	1.941	0.088
H13	1.200	2.069	1.985
O14	-1.659	-0.070	-0.860
C15	0.859	1.447	1.142
C16	-0.361	-0.392	2.411
H17	1.770	-0.355	1.827
H18	-1.779	-1.665	1.424

SMILES: COC(=O)[C@@H]1NC(=O)[C@@H]1C=O

atom	x (Å)	y (Å)	z (Å)
O1	-1.651	0.354	0.203
C2	0.596	0.699	-0.542
O3	1.346	3.637	-2.384
H4	-1.889	-2.166	0.645
H5	1.574	0.237	-0.520
C6	1.485	2.578	-1.818
H7	-1.524	-1.311	2.145
C8	-0.510	-0.016	0.132
H9	2.469	2.080	-1.770
C10	-0.482	-3.118	1.883
C11	-1.095	-1.906	1.342
N12	-0.028	-4.084	2.325
C13	0.380	1.868	-1.150
H14	-0.603	2.320	-1.166
O15	-0.067	-1.171	0.675

SMILES: N#CCOC(=O)/C=C/C=O

atom	x (Å)	y (Å)	z (Å)
H1	-0.878	-1.694	-0.789
H2	1.435	2.417	-2.848
H3	-1.755	-1.990	1.448
C4	0.866	1.621	-2.395
C5	-0.873	-2.448	0.987
C6	0.292	-0.238	0.830
H7	1.242	-2.154	0.903
C8	-0.348	1.987	-1.590
H9	-0.698	1.657	1.121
H10	-1.195	1.317	-1.626
H11	0.826	0.706	-2.968
O12	-1.050	-2.563	-0.412
C13	-0.556	0.706	1.629
C14	0.924	0.124	-0.296
H15	-0.090	0.898	2.597
H16	-0.597	3.034	-1.493
C17	0.895	1.485	-0.900
H18	0.499	-1.650	2.425
H19	-0.788	-3.463	1.370
H20	-1.537	0.273	1.833
H21	1.467	2.239	-0.374
H22	1.543	-0.618	-0.794
C23	0.379	-1.650	1.339

SMILES: C/C(=C\C1CC1)CCO